## Geometry (computed, isolated molecules, Å, at the energy minimum)

### CN(C)[C@@H]1[C@H](OC(=O)c2ccnc3ccccc23)CC[C@@H]1P(C)C, C19H25N2O2P

49
C19H25N2O2P
C -1.617 -0.074 3.350
N -0.504 0.241 2.469
C 0.247 1.352 3.041
C 0.360 -0.906 2.277
C 1.452 -0.696 1.223
O 0.827 -0.136 0.053
C 1.138 1.120 -0.299
O 2.047 1.759 0.172
C 0.193 1.614 -1.341
C -1.129 1.252 -1.256
C -2.039 1.756 -2.209
N -1.702 2.543 -3.204
C -0.389 2.901 -3.309
C -0.031 3.735 -4.395
C 1.269 4.132 -4.564
C 2.263 3.714 -3.653
C 1.947 2.909 -2.588
C 0.610 2.479 -2.391
C 1.942 -2.110 0.888
C 0.924 -3.084 1.520
C -0.306 -2.227 1.851
P -1.642 -2.118 0.542
C -2.377 -3.777 0.858
C -0.815 -2.530 -1.048
H -2.204 0.828 3.511
H -2.266 -0.818 2.894
H -1.279 -0.445 4.331
H 0.667 1.095 4.027
H 1.061 1.651 2.385
H -0.418 2.205 3.164
H 0.900 -1.135 3.219
H 2.246 -0.027 1.538
H -1.473 0.604 -0.461
H -3.085 1.487 -2.139
H -0.816 4.036 -5.073
H 1.537 4.768 -5.395
H 3.286 4.035 -3.795
H 2.707 2.607 -1.885
H 1.987 -2.217 -0.194
H 2.945 -2.274 1.276
H 1.330 -3.495 2.446
H 0.699 -3.928 0.872
H -0.843 -2.653 2.702
H -3.113 -3.992 0.084
H -1.626 -4.570 0.854
H -2.889 -3.779 1.819
H -0.163 -3.401 -0.982
H -1.609 -2.753 -1.762
H -0.251 -1.679 -1.421

Rotational constants (GHz): 0.410, 0.140, 0.128

### Nc1ccc([C@@H]2CC[C@H](C3CCC3)C2=O)cc1, C15H19NO

36
C15H19NO
N -3.515 1.376 -2.950
C -2.628 0.551 -2.255
C -1.521 -0.007 -2.899
C -0.675 -0.871 -2.223
C -0.902 -1.218 -0.888
C 0.067 -2.168 -0.201
C -0.167 -2.370 1.295
C 0.459 -1.130 1.952
C 1.729 -0.871 1.137
C 2.163 0.575 0.965
C 2.246 1.507 2.193
C 1.763 2.659 1.285
C 1.203 1.598 0.311
C 1.452 -1.515 -0.219
O 2.211 -1.504 -1.158
C -2.008 -0.659 -0.254
C -2.862 0.212 -0.924
H -4.039 2.005 -2.366
H -3.102 1.861 -3.729
H -1.326 0.238 -3.935
H 0.188 -1.277 -2.733
H 0.109 -3.103 -0.759
H 0.373 -3.263 1.616
H -1.213 -2.516 1.557
H 0.664 -1.282 3.009
H -0.221 -0.281 1.866
H 2.561 -1.437 1.570
H 3.110 0.589 0.423
H 1.484 1.249 2.930
H 3.207 1.607 2.694
H 1.065 3.378 1.708
H 2.604 3.194 0.846
H 1.309 1.768 -0.758
H 0.158 1.373 0.526
H -2.228 -0.895 0.777
H -3.718 0.627 -0.408

Rotational constants (GHz): 0.697, 0.344, 0.295

### O=C(/C=C\[C@@H](O)CCl)c1ccncc1, C10H10ClNO2

24
C10H10ClNO2
O -0.663 0.947 1.088
C -0.589 0.070 0.238
C 0.383 -1.038 0.337
C 1.536 -0.951 1.014
C 2.018 0.271 1.758
O 1.326 0.428 2.982
C 3.478 0.153 2.138
Cl 4.485 -0.019 0.677
C -1.514 0.099 -0.934
C -1.272 -0.621 -2.100
C -2.175 -0.508 -3.152
N -3.276 0.243 -3.105
C -3.498 0.929 -1.979
C -2.653 0.898 -0.879
H 0.132 -1.962 -0.167
H 2.178 -1.824 1.041
H 1.885 1.154 1.126
H 0.430 0.687 2.729
H 3.803 1.045 2.663
H 3.645 -0.721 2.761
H -0.394 -1.241 -2.210
H -2.006 -1.048 -4.074
H -4.395 1.534 -1.962
H -2.864 1.476 0.008

Rotational constants (GHz): 1.430, 0.253, 0.227

### C=C[C@@H]1O[C@H]1CC, C6H10O

17
C6H10O
C 3.004 -0.458 0.300
C 1.966 -0.781 1.069
C 0.586 -0.922 0.557
O 0.396 -0.718 -0.844
C -0.181 0.229 0.063
C -1.678 0.278 0.090
C -2.234 0.990 -1.136
H 3.994 -0.354 0.717
H 2.871 -0.299 -0.760
H 2.099 -0.958 2.130
H 0.012 -1.752 0.959
H 0.335 1.185 0.061
H -1.995 0.790 1.002
H -2.058 -0.743 0.139
H -1.914 0.483 -2.045
H -3.322 1.011 -1.121
H -1.879 2.020 -1.182

Rotational constants (GHz): 8.243, 1.339, 1.281